**Calculated geometry of CC(C)CC(=O)OC(=O)Cc1ccc(C#N)cc1, C14H15NO3 (isolated molecules, Å, at the energy minimum)**

Rotational constants (GHz): 0.566, 0.344, 0.260

33
CC(C)CC(=O)OC(=O)Cc1ccc(C#N)cc1 C14H15NO3
C 2.515 -1.598 1.085
C 1.657 -0.406 0.683
C 2.325 0.386 -0.433
C 1.400 0.483 1.915
C 0.241 1.401 1.677
O 0.264 2.457 1.108
O -0.908 0.863 2.203
C -2.155 1.401 1.890
O -2.957 1.503 2.764
C -2.425 1.700 0.434
C -1.895 0.647 -0.502
C -1.042 0.989 -1.548
C -0.552 0.017 -2.411
C -0.909 -1.317 -2.221
C -0.385 -2.328 -3.092
N 0.047 -3.146 -3.790
C -1.768 -1.672 -1.177
C -2.255 -0.692 -0.329
H 3.470 -1.261 1.492
H 2.723 -2.230 0.223
H 2.020 -2.206 1.843
H 0.692 -0.781 0.327
H 2.430 -0.230 -1.327
H 1.758 1.278 -0.693
H 3.323 0.700 -0.122
H 2.282 1.091 2.116
H 1.183 -0.135 2.784
H -3.507 1.791 0.349
H -1.979 2.666 0.205
H -0.749 2.022 -1.679
H 0.114 0.284 -3.218
H -2.043 -2.708 -1.039
H -2.917 -0.969 0.482